## Conformers (computed, gas phase, atoms numbered as in the SMILES, hydrogens last, from a machine-learned potential, ±0.004 eV)

### CC(C)(C)[C@H]1[C@@H]2CCC[C@@H]21

conformer: shape | energy above the lowest (eV)
1: C1-C2-C5-C6 -36° | 0.000
2: C1-C2-C5-C6 -158° | 0.132

### CC(C)(C)[C@@H]1COC(=O)[C@@H]1Cl

1: C1-C2-C5-C6 44° | 0.000
2: C1-C2-C5-C6 68° | 0.105